## Bond dissociation enthalpy by substituent, computed (gas phase, 298.15 K, ±0.5 kcal/mol)

substituent	molecule	product	bond dissociation enthalpy (kcal/mol)
ethynyl	C#CCOc1cccc(SC)c1	C#C[CH2] + CSc1cccc([O])c1	51.8
phenyl	CSc1cccc(OCc2ccccc2)c1	CSc1cccc([O])c1 + [CH2]c1ccccc1	53.6
mercapto	CSc1cccc(OCS)c1	CSc1cccc([O])c1 + [CH2]S	59.3
acetyl	CSc1cccc(OCC(C)=O)c1	CSc1cccc([O])c1 + [CH2]C(C)=O	59.5
dimethylamino	CSc1cccc(OCN(C)C)c1	CSc1cccc([O])c1 + [CH2]N(C)C	61.2
H	COc1cccc(SC)c1	[CH3] + CSc1cccc([O])c1	64.3
bromo	CSc1cccc(OCBr)c1	CSc1cccc([O])c1 + [CH2]Br	65.5
benzyl	CSc1cccc(OCCc2ccccc2)c1	CSc1cccc([O])c1 + [CH2]Cc1ccccc1	67.1
isopropyl	CSc1cccc(OCC(C)C)c1	CSc1cccc([O])c1 + [CH2]C(C)C	67.4
hydroxymethyl	CSc1cccc(OCCO)c1	CSc1cccc([O])c1 + [CH2]CO	67.8
acetoxy	CSc1cccc(OCOC(C)=O)c1	CSc1cccc([O])c1 + [CH2]OC(C)=O	68.4
fluoro	CSc1cccc(OCF)c1	CSc1cccc([O])c1 + [CH2]F	72.9